A relaxed molecule: calculated positions (Å); atoms in the order of the SMILES, hydrogens last

C[C@@H](CS)OC(=O)Cc1ccco1

atom  x (Å)   y (Å)   z (Å)
C1    2.801   0.249   -0.914
C2    1.985   0.423   0.346
C3    1.639   1.863   0.685
S4    0.627   2.718   -0.552
O5    0.715   -0.248  0.205
C6    0.682   -1.558  0.468
O7    1.628   -2.212  0.820
C8    -0.705  -2.135  0.253
C9    -1.775  -1.129  0.058
C10   -2.445  -0.678  -1.031
C11   -3.306  0.370   -0.570
C12   -3.090  0.470   0.763
O13   -2.160  -0.437  1.167
H14   2.271   0.669   -1.766
H15   2.996   -0.807  -1.086
H16   3.756   0.762   -0.808
H17   2.504   -0.024  1.194
H18   2.560   2.441   0.760
H19   1.136   1.904   1.648
H20   -0.429  1.900   -0.460
H21   -0.646  -2.775  -0.628
H22   -0.916  -2.782  1.103
H23   -2.331  -1.041  -2.037
H24   -3.993  0.960   -1.150
H25   -3.504  1.094   1.533